Conformers of Cc1ccc(C(=O)OO)o1, calculated (gas phase, atoms numbered as in the SMILES, hydrogens last, from a machine-learned potential, ±0.4 kJ/mol)

conformer,shape,relative energy (kJ/mol)
1,C4-C5-C6-O7 0°; C5-C6-O8-O9 180°; C6-O8-O9-H16 0°; hydrogen bond O9-H···O7 1.83 Å,0.0
2,C4-C5-C6-O7 -179°; C5-C6-O8-O9 -180°; C6-O8-O9-H16 0°; hydrogen bond O9-H···O7 1.83 Å,0.8